# Calculated enthalpies of isomers (isolated molecules, 298.15 K)

## C17H22N2S2 (±4 kJ/mol)

isomer: relative enthalpy (kJ/mol)
N#Cc1ccccc1CC[C@H]1CCC[C@H]2SCNC[C@@H]2S1: 0.0
C#C[C@H]1CCCC[C@@]2(/N=N/c3cccs3)SCCCC[C@H]12: 297.3

## C11H18N2O (±3 kJ/mol)

CCOc1ccc(CN)c(N(C)C)c1: 0.0
CN(C)COc1cccc(N(C)C)c1: 31.5

## C11H13F3O2 (±1.1 kJ/mol)

C[C@H](O)[C@@H](O)Cc1ccc(C(F)(F)F)cc1: 0.0
C[C@H](O)[C@H](O)Cc1ccc(C(F)(F)F)cc1: 0.6